Conformers, calculated (isolated molecules, atoms numbered as in the SMILES, hydrogens last, ±0.1 kcal/mol):

OB(O)[C@]12NC[C@H]1[C@H](C(F)(F)F)CCO2:

conformer: shape | ΔE (kcal/mol)
- 1: H16-O1-B2-O3 -179°; O1-B2-O3-H17 -1°; O1-B2-C4-N5 -132°; C7-C8-C9-F10 54°; hydrogen bond O1-H···O15 2.09 Å | 0.00
- 2: H16-O1-B2-O3 -179°; O1-B2-O3-H17 -1°; O1-B2-C4-N5 7°; C7-C8-C9-F10 -64°; hydrogen bond O1-H···N5 2.17 Å | 4.06
- 3: H16-O1-B2-O3 -3°; O1-B2-O3-H17 3°; O1-B2-C4-N5 157°; C7-C8-C9-F10 -66° | 6.65
- 4: H16-O1-B2-O3 179°; O1-B2-O3-H17 -178°; O1-B2-C4-N5 -104°; C7-C8-C9-F10 -179°; hydrogen bond O1-H···O15 2.22 Å | 8.75

OB(O)[C@]12NC[C@@H]1[C@H](C(F)(F)F)CCO2:

- 1: H16-O1-B2-O3 -3°; O1-B2-O3-H17 -171°; O1-B2-C4-N5 36°; C7-C8-C9-F10 180°; hydrogen bond O3-H···O15 2.09 Å | 0.00
- 2: H16-O1-B2-O3 -4°; O1-B2-O3-H17 3°; O1-B2-C4-N5 16°; C7-C8-C9-F10 -175° | 5.39
- 3: H16-O1-B2-O3 2°; O1-B2-O3-H17 -7°; O1-B2-C4-N5 -128°; C7-C8-C9-F10 -67°; B2 on C4 axial; N5 on C4 equatorial; C6 on C7 equatorial; C9 on C8 axial | 6.17
- 4: H16-O1-B2-O3 -4°; O1-B2-O3-H17 0°; O1-B2-C4-N5 28°; C7-C8-C9-F10 -178° | 10.20

CC(=O)Nc1csc(CO)n1:

- 1: C1-C2-N4-C5 179°; C2-N4-C5-C6 0°; S7-C8-C9-O10 165°; C8-C9-O10-H19 19°; hydrogen bond O10-H···N11 2.13 Å | 0.00
- 2: C1-C2-N4-C5 -178°; C2-N4-C5-C6 -1°; S7-C8-C9-O10 15°; C8-C9-O10-H19 -166° | 1.11
- 3: C1-C2-N4-C5 -178°; C2-N4-C5-C6 -1°; S7-C8-C9-O10 -90°; C8-C9-O10-H19 60° | 1.75
- 4: C1-C2-N4-C5 0°; C2-N4-C5-C6 1°; S7-C8-C9-O10 -158°; C8-C9-O10-H19 -28°; hydrogen bond O10-H···N11 2.19 Å | 4.60

COC/C=C/C(=O)CN:

- 1: C1-O2-C3-C4 180°; O2-C3-C4-C5 0°; C4-C5-C6-O7 0°; C5-C6-C8-N9 -180°; C6-C8-N9-H19 -56° | 0.00
- 2: C1-O2-C3-C4 179°; O2-C3-C4-C5 -1°; C4-C5-C6-O7 0°; C5-C6-C8-N9 -171°; C6-C8-N9-H19 -21° | 0.62
- 3: C1-O2-C3-C4 -83°; O2-C3-C4-C5 -9°; C4-C5-C6-O7 -3°; C5-C6-C8-N9 -179°; C6-C8-N9-H19 -56° | 0.91
- 4: C1-O2-C3-C4 -71°; O2-C3-C4-C5 126°; C4-C5-C6-O7 179°; C5-C6-C8-N9 179°; C6-C8-N9-H19 -57° | 1.19
- 5: C1-O2-C3-C4 -178°; O2-C3-C4-C5 -131°; C4-C5-C6-O7 -180°; C5-C6-C8-N9 -178°; C6-C8-N9-H19 60° | 1.21

COC/C=C\C(=O)CN:

- 1: C1-O2-C3-C4 180°; O2-C3-C4-C5 -179°; C4-C5-C6-O7 0°; C5-C6-C8-N9 179°; C6-C8-N9-H19 53° | 0.00
- 2: C1-O2-C3-C4 179°; O2-C3-C4-C5 -180°; C4-C5-C6-O7 0°; C5-C6-C8-N9 -171°; C6-C8-N9-H19 -21° | 0.60
- 3: C1-O2-C3-C4 -77°; O2-C3-C4-C5 172°; C4-C5-C6-O7 6°; C5-C6-C8-N9 179°; C6-C8-N9-H19 58° | 1.16
- 4: C1-O2-C3-C4 -180°; O2-C3-C4-C5 -179°; C4-C5-C6-O7 -1°; C5-C6-C8-N9 40°; C6-C8-N9-H19 -167° | 2.02
- 5: C1-O2-C3-C4 76°; O2-C3-C4-C5 -117°; C4-C5-C6-O7 13°; C5-C6-C8-N9 -180°; C6-C8-N9-H19 57° | 2.37

C=CCOC/C=C\[C@H]1CO1:

- 1: C1-C2-C3-O4 -124°; C2-C3-O4-C5 68°; C3-O4-C5-C6 69°; O4-C5-C6-C7 -122°; C6-C7-C8-C9 150° | 0.00
- 2: C1-C2-C3-O4 0°; C2-C3-O4-C5 178°; C3-O4-C5-C6 73°; O4-C5-C6-C7 -116°; C6-C7-C8-C9 153° | 1.03
- 3: C1-C2-C3-O4 -126°; C2-C3-O4-C5 180°; C3-O4-C5-C6 -71°; O4-C5-C6-C7 -30°; C6-C7-C8-C9 132° | 1.05
- 4: C1-C2-C3-O4 1°; C2-C3-O4-C5 -179°; C3-O4-C5-C6 -180°; O4-C5-C6-C7 -161°; C6-C7-C8-C9 -85° | 1.75
- 5: C1-C2-C3-O4 -123°; C2-C3-O4-C5 70°; C3-O4-C5-C6 179°; O4-C5-C6-C7 -159°; C6-C7-C8-C9 -86° | 1.86